Proton affinities (computed, gas phase, 298.15 K, machine-learned potential, ±0.03 eV)

**NCC=Cc1cccc(C(F)(F)F)c1**

ion formed: atom, proton affinity (eV)
[NH3+]CC=Cc1cccc(C(F)(F)F)c1: N, 9.428

**NCC=Cc1cccc(Cc2ccccc2)c1**

[NH3+]CC=Cc1cccc(Cc2ccccc2)c1: N, 10.121

**NCC=Cc1cccc(Cl)c1**

[NH3+]CC=Cc1cccc(Cl)c1: N, 9.527

**NCc1cccc(C=CC(F)F)c1**

[NH3+]Cc1cccc(C=CC(F)F)c1: N, 9.537

**Nc1ccc(-c2cccc(C=CCCl)c2)cc1**

[NH3+]c1ccc(-c2cccc(C=CCCl)c2)cc1: N, 9.198

**Nc1ccc(C=Cc2cccc(Br)c2)cc1**

[NH3+]c1ccc(C=Cc2cccc(Br)c2)cc1: N, 9.143